**Calculated molecules in contact (isolated molecules, best geometry found, against the relaxed molecules far apart, machine-learned potential, ±0.1 kcal/mol)**

pair	energy gained on contact (kcal/mol)
N#C/C=C/C=O with N#Cc1ccccc1	7.1
CC#CC with CBr	2.7